Computed effects of one substituent (isolated molecules, 298.15 K, from a machine-learned potential, ±0.5 kcal/mol)

**Bond dissociation enthalpy**

substituent: molecule | product | bond dissociation enthalpy (kcal/mol)
benzyl: C=CCOC(C=C)Cc1ccccc1 | C=[C]COC(C=C)Cc1ccccc1 + [H] | 108.1
methoxymethyl: C=CCOC(C=C)COC | C=[C]COC(C=C)COC + [H] | 108.4
isopropyl: C=CCOC(C=C)C(C)C | C=[C]COC(C=C)C(C)C + [H] | 108.5
allyl: C=CCOC(C=C)CC=C | C=[C]COC(C=C)CC=C + [H] | 108.5
fluoromethyl: C=CCOC(C=C)CF | C=[C]COC(C=C)CF + [H] | 108.5
silyl: C=CCOC([SiH3])C=C | C=[C]COC([SiH3])C=C + [H] | 108.6
methyl: C=CCOC(C)C=C | C=[C]COC(C)C=C + [H] | 108.7
4-methoxyphenyl: C=CCOC(C=C)c1ccc(OC)cc1 | C=[C]COC(C=C)c1ccc(OC)cc1 + [H] | 108.7
vinyl: C=CCOC(C=C)C=C | C=[C]COC(C=C)C=C + [H] | 108.7
4-nitrophenyl: C=CCOC(C=C)c1ccc([N+](=O)[O-])cc1 | C=[C]COC(C=C)c1ccc([N+](=O)[O-])cc1 + [H] | 108.8
acetoxy: C=CCOC(C=C)OC(C)=O | C=[C]COC(C=C)OC(C)=O + [H] | 108.8
cyclobutyl: C=CCOC(C=C)C1CCC1 | C=[C]COC(C=C)C1CCC1 + [H] | 108.9
4-pyridyl: C=CCOC(C=C)c1ccncc1 | C=[C]COC(C=C)c1ccncc1 + [H] | 108.9
propynyl: C=CCOC(C#CC)C=C | C=[C]COC(C#CC)C=C + [H] | 109.0
4-methylphenyl: C=CCOC(C=C)c1ccc(C)cc1 | C=[C]COC(C=C)c1ccc(C)cc1 + [H] | 109.0
2-oxopropyl: C=CCOC(C=C)CC(C)=O | C=[C]COC(C=C)CC(C)=O + [H] | 109.0
mercapto: C=CCOC(S)C=C | C=[C]COC(S)C=C + [H] | 109.0
H: C=CCOCC=C | C=[C]COCC=C + [H] | 109.0
acetyl: C=CCOC(C=C)C(C)=O | C=[C]COC(C=C)C(C)=O + [H] | 109.0
formyl: C=CCOC(C=C)C=O | C=[C]COC(C=C)C=O + [H] | 109.1
difluoromethyl: C=CCOC(C=C)C(F)F | C=[C]COC(C=C)C(F)F + [H] | 109.1
4-chlorophenyl: C=CCOC(C=C)c1ccc(Cl)cc1 | C=[C]COC(C=C)c1ccc(Cl)cc1 + [H] | 109.1
acetamido: C=CCOC(C=C)NC(C)=O | C=[C]COC(C=C)NC(C)=O + [H] | 109.2
cyanomethyl: C=CCOC(C=C)CC#N | C=[C]COC(C=C)CC#N + [H] | 109.2
2-furyl: C=CCOC(C=C)c1ccco1 | C=[C]COC(C=C)c1ccco1 + [H] | 109.2
propargyl: C#CCC(C=C)OCC=C | C#CCC(C=C)OC[C]=C + [H] | 109.2
trimethylsilyl: C=CCOC(C=C)[Si](C)(C)C | C=[C]COC(C=C)[Si](C)(C)C + [H] | 109.2
phenyl: C=CCOC(C=C)c1ccccc1 | C=[C]COC(C=C)c1ccccc1 + [H] | 109.3
methoxycarbonyl: C=CCOC(C=C)C(=O)OC | C=[C]COC(C=C)C(=O)OC + [H] | 109.3
4-cyanophenyl: C=CCOC(C=C)c1ccc(C#N)cc1 | C=[C]COC(C=C)c1ccc(C#N)cc1 + [H] | 109.4
2-hydroxyethyl: C=CCOC(C=C)CCO | C=[C]COC(C=C)CCO + [H] | 109.4
dimethylphosphino: C=CCOC(C=C)P(C)C | C=[C]COC(C=C)P(C)C + [H] | 109.4
carboxy: C=CCOC(C=C)C(=O)O | C=[C]COC(C=C)C(=O)O + [H] | 109.4
ethyl: C=CCOC(C=C)CC | C=[C]COC(C=C)CC + [H] | 109.4
aminomethyl: C=CCOC(C=C)CN | C=[C]COC(C=C)CN + [H] | 109.4
ethynyl: C#CC(C=C)OCC=C | C#CC(C=C)OC[C]=C + [H] | 109.5
dihydroxyboryl: C=CCOC(C=C)B(O)O | C=[C]COC(C=C)B(O)O + [H] | 109.6
trifluoromethoxy: C=CCOC(C=C)OC(F)(F)F | C=[C]COC(C=C)OC(F)(F)F + [H] | 109.6
methylsulfonyl: C=CCOC(C=C)S(C)(=O)=O | C=[C]COC(C=C)S(C)(=O)=O + [H] | 109.6
cyano: C=CCOC(C#N)C=C | C=[C]COC(C#N)C=C + [H] | 109.9

substituent: molecule | product | bond dissociation enthalpy (kcal/mol)
fluoro: C#CCC(=O)OCF | C#CC[C]=O + [O]CF | 94.2
bromo: C#CCC(=O)OCBr | C#CC[C]=O + [O]CBr | 95.8
chloro: C#CCC(=O)OCCl | C#CC[C]=O + [O]CCl | 95.8
methoxy: C#CCC(=O)OCOC | C#CC[C]=O + COC[O] | 96.1
acetoxy: C#CCC(=O)OCOC(C)=O | C#CC[C]=O + CC(=O)OC[O] | 96.2
methylthio: C#CCC(=O)OCSC | C#CC[C]=O + CSC[O] | 97.0
carbamoyl: C#CCC(=O)OCC(N)=O | C#CC[C]=O + NC(=O)C[O] | 98.5
nitro: C#CCC(=O)OC[N+](=O)[O-] | C#CC[C]=O + [O]C[N+](=O)[O-] | 98.6
hydroxy: C#CCC(=O)OCO | C#CC[C]=O + [O]CO | 98.9
amino: C#CCC(=O)OCN | C#CC[C]=O + NC[O] | 99.0
acetyl: C#CCC(=O)OCC(C)=O | C#CC[C]=O + CC(=O)C[O] | 99.1
mercapto: C#CCC(=O)OCS | C#CC[C]=O + [O]CS | 99.2
methylsulfonyl: C#CCC(=O)OCS(C)(=O)=O | C#CC[C]=O + CS(=O)(=O)C[O] | 99.2
trifluoromethyl: C#CCC(=O)OCC(F)(F)F | C#CC[C]=O + [O]CC(F)(F)F | 99.4
tert-butyl: C#CCC(=O)OCC(C)(C)C | C#CC[C]=O + CC(C)(C)C[O] | 99.4
dimethylamino: C#CCC(=O)OCN(C)C | C#CC[C]=O + CN(C)C[O] | 99.6
cyano: C#CCC(=O)OCC#N | C#CC[C]=O + N#CC[O] | 99.6
ethynyl: C#CCOC(=O)CC#C | C#CC[O] + C#CC[C]=O | 99.7
cyclopropyl: C#CCC(=O)OCC1CC1 | C#CC[C]=O + [O]CC1CC1 | 99.8
formyl: C#CCC(=O)OCC=O | C#CC[C]=O + [O]CC=O | 99.8
hydroxymethyl: C#CCC(=O)OCCO | C#CC[C]=O + [O]CCO | 99.9
aminomethyl: C#CCC(=O)OCCN | C#CC[C]=O + NCC[O] | 99.9
vinyl: C#CCC(=O)OCC=C | C#CC[C]=O + C=CC[O] | 99.9
ethyl: C#CCC(=O)OCCC | C#CC[C]=O + CCC[O] | 99.9
phenyl: C#CCC(=O)OCc1ccccc1 | C#CC[C]=O + [O]Cc1ccccc1 | 99.9
isopropyl: C#CCC(=O)OCC(C)C | C#CC[C]=O + CC(C)C[O] | 100.0
H: C#CCC(=O)OC | C#CC[C]=O + C[O] | 100.1
methyl: C#CCC(=O)OCC | C#CC[C]=O + CC[O] | 100.1
allyl: C#CCC(=O)OCCC=C | C#CC[C]=O + C=CCC[O] | 100.1
benzyl: C#CCC(=O)OCCc1ccccc1 | C#CC[C]=O + [O]CCc1ccccc1 | 100.2
carboxy: C#CCC(=O)OCC(=O)O | C#CC[C]=O + [O]CC(=O)O | 100.6
acetamido: C#CCC(=O)OCNC(C)=O | C#CC[C]=O + CC(=O)NC[O] | 100.8
methoxycarbonyl: C#CCC(=O)OCC(=O)OC | C#CC[C]=O + COC(=O)C[O] | 101.7

**Loss of water**

substituent: molecule | product | reaction enthalpy (kcal/mol)
bromo: N#Cc1ccc(C(O)CC(=O)CBr)cc1 | N#Cc1ccc(C=CC(=O)CBr)cc1 + O | 8.3
fluoro: N#Cc1ccc(C(O)CC(=O)CF)cc1 | N#Cc1ccc(C=CC(=O)CF)cc1 + O | 8.5
difluoromethyl: N#Cc1ccc(C(O)CC(=O)CC(F)F)cc1 | N#Cc1ccc(C=CC(=O)CC(F)F)cc1 + O | 8.6
mercapto: N#Cc1ccc(C(O)CC(=O)CS)cc1 | N#Cc1ccc(C=CC(=O)CS)cc1 + O | 8.8
aminomethyl: N#Cc1ccc(C(O)CC(=O)CCN)cc1 | N#Cc1ccc(C=CC(=O)CCN)cc1 + O | 8.9
isopropenyl: C=C(C)CC(=O)CC(O)c1ccc(C#N)cc1 | C=C(C)CC(=O)C=Cc1ccc(C#N)cc1 + O | 9.0
H: CC(=O)CC(O)c1ccc(C#N)cc1 | CC(=O)C=Cc1ccc(C#N)cc1 + O | 9.1